# Conformers of COB(O)c1c(O)cc(B(O)O)cc1OC(F)(F)F (calculated, gas phase, atoms numbered as in the SMILES, hydrogens last, ±0.4 kJ/mol)

conformer	shape	relative energy (kJ/mol)
1	C1-O2-B3-O4 0°; O2-B3-O4-H23 0°; O2-B3-C5-C6 -175°; C5-C6-O7-H24 -1°; C8-C9-B10-O11 -169°; hydrogen bond O7-H···O4 1.75 Å	0.00
2	C1-O2-B3-O4 5°; O2-B3-O4-H23 -170°; O2-B3-C5-C6 -134°; C5-C6-O7-H24 9°; C8-C9-B10-O11 0°; hydrogen bond O7-H···O4 2.29 Å	11.97
3	C1-O2-B3-O4 -1°; O2-B3-O4-H23 -174°; O2-B3-C5-C6 -50°; C5-C6-O7-H24 -180°; C8-C9-B10-O11 179°	12.05
4	C1-O2-B3-O4 174°; O2-B3-O4-H23 169°; O2-B3-C5-C6 121°; C5-C6-O7-H24 3°; C8-C9-B10-O11 179°; hydrogen bond O7-H···O4 2.27 Å	14.84
5	C1-O2-B3-O4 -6°; O2-B3-O4-H23 170°; O2-B3-C5-C6 127°; C5-C6-O7-H24 -4°; C8-C9-B10-O11 0°; hydrogen bond O7-H···O4 2.29 Å	15.39